## Calculated bond strengths (gas phase, 298.15 K, some bonds left out, machine-learned potential, ±0.5 kcal/mol)

### Cc1cccc(C(=O)O)c1Cc1ccccc1

bond	radicals formed	bond dissociation enthalpy (kcal/mol)
C-C	[CH3] + O=C(O)c1ccc[c]c1Cc1ccccc1	102.6
C-C	Cc1ccc[c]c1Cc1ccccc1 + O=[C]O	103.6
C-O	Cc1cccc([C]=O)c1Cc1ccccc1 + [OH]	106.7
C-C	Cc1[c]c(C(=O)O)ccc1 + [CH2]c1ccccc1	89.1
C-C	[CH2]c1c(C)cccc1C(=O)O + [c]1ccccc1	90.4
C-H	[CH2]c1cccc(C(=O)O)c1Cc1ccccc1 + [H]	90.5
C-H	Cc1[c]ccc(C(=O)O)c1Cc1ccccc1 + [H]	112.3
C-H	Cc1c[c]cc(C(=O)O)c1Cc1ccccc1 + [H]	113.1
C-H	Cc1cc[c]c(C(=O)O)c1Cc1ccccc1 + [H]	113.4
O-H	Cc1cccc(C([O])=O)c1Cc1ccccc1 + [H]	108.0
C-H	Cc1cccc(C(=O)O)c1[CH]c1ccccc1 + [H]	86.1
C-H	Cc1cccc(C(=O)O)c1Cc1[c]cccc1 + [H]	112.4
C-H	Cc1cccc(C(=O)O)c1Cc1c[c]ccc1 + [H]	112.4
C-H	Cc1cccc(C(=O)O)c1Cc1cc[c]cc1 + [H]	112.8

### O[SiH2]Cc1ccccc1

bond	radicals formed	bond dissociation enthalpy (kcal/mol)
O-Si	[OH] + [SiH2]Cc1ccccc1	128.0
C-Si	O[SiH2] + [CH2]c1ccccc1	79.6
C-C	[CH2][SiH2]O + [c]1ccccc1	102.2
O-H	[O][SiH2]Cc1ccccc1 + [H]	119.6
Si-H	O[SiH]Cc1ccccc1 + [H]	93.9
C-H	O[SiH2][CH]c1ccccc1 + [H]	89.1
C-H	O[SiH2]Cc1[c]cccc1 + [H]	112.6
C-H	O[SiH2]Cc1c[c]ccc1 + [H]	112.5
C-H	O[SiH2]Cc1cc[c]cc1 + [H]	113.1

### CC(C)C(O)C(O)CC1CC1

bond	radicals formed	bond dissociation enthalpy (kcal/mol)
C-C	[CH3] + C[CH]C(O)C(O)CC1CC1	89.6
C-C	C[CH]C + O[CH]C(O)CC1CC1	84.1
C-O	CC(C)[CH]C(O)CC1CC1 + [OH]	97.7
C-C	CC(C)[CH]O + O[CH]CC1CC1	84.6
C-O	CC(C)C(O)[CH]CC1CC1 + [OH]	97.5
C-C	CC(C)C(O)[CH]O + [CH2]C1CC1	84.5
C-C	[CH2]C(O)C(O)C(C)C + [CH]1CC1	99.6
C-H	[CH2]C(C)C(O)C(O)CC1CC1 + [H]	101.6
C-H	C[C](C)C(O)C(O)CC1CC1 + [H]	97.7
C-H	CC(C)[C](O)C(O)CC1CC1 + [H]	94.2
O-H	CC(C)C([O])C(O)CC1CC1 + [H]	107.8
C-H	CC(C)C(O)[C](O)CC1CC1 + [H]	94.6
O-H	CC(C)C(O)C([O])CC1CC1 + [H]	106.1
C-H	CC(C)C(O)C(O)[CH]C1CC1 + [H]	97.0
C-H	CC(C)C(O)C(O)C[C]1CC1 + [H]	105.9
C-H	CC(C)C(O)C(O)CC1[CH]C1 + [H]	108.9

### CS(=O)C(O)S

bond	radicals formed	bond dissociation enthalpy (kcal/mol)
C-S	[CH3] + O=[S]C(O)S	56.8
C-S	C[S]=O + O[CH]S	49.1
C-O	CS(=O)[CH]S + [OH]	87.2
C-S	CS(=O)[CH]O + [SH]	69.4
C-H	[CH2]S(=O)C(O)S + [H]	101.9
C-H	CS(=O)[C](O)S + [H]	90.4
S-H	CS(=O)C(O)[S] + [H]	86.9

### C1CCC2CCC2CC1

bond	radicals formed	bond dissociation enthalpy (kcal/mol)
C-H	[CH]1CCC2CCC2CC1 + [H]	98.1
C-H	[CH]1CCCC2CCC2C1 + [H]	96.9
C-H	[CH]1CCCCC2CCC12 + [H]	96.7
C-H	C1CC[C]2CCC2CC1 + [H]	96.3
C-H	[CH]1CC2CCCCCC12 + [H]	99.3

### Cc1ccc(CC(C(=O)O)C(C)(C)C)cc1

bond	radicals formed	bond dissociation enthalpy (kcal/mol)
C-C	[CH3] + CC(C)(C)C(Cc1cc[c]cc1)C(=O)O	103.3
C-C	Cc1cc[c]cc1 + [CH2]C(C(=O)O)C(C)(C)C	103.7
C-C	[CH2]c1ccc(C)cc1 + CC(C)(C)[CH]C(=O)O	70.7
C-C	Cc1ccc(C[CH]C(C)(C)C)cc1 + O=[C]O	91.8
C-O	Cc1ccc(CC([C]=O)C(C)(C)C)cc1 + [OH]	109.7
C-C	Cc1ccc(C[CH]C(=O)O)cc1 + C[C](C)C	78.9
C-C	C[C](C)C(Cc1ccc(C)cc1)C(=O)O + [CH3]	85.9
C-H	[CH2]c1ccc(CC(C(=O)O)C(C)(C)C)cc1 + [H]	89.3
C-H	Cc1[c]cc(CC(C(=O)O)C(C)(C)C)cc1 + [H]	112.4
C-H	Cc1c[c]c(CC(C(=O)O)C(C)(C)C)cc1 + [H]	112.2
C-H	Cc1ccc([CH]C(C(=O)O)C(C)(C)C)cc1 + [H]	88.0
C-H	Cc1ccc(C[C](C(=O)O)C(C)(C)C)cc1 + [H]	93.1
O-H	Cc1ccc(CC(C([O])=O)C(C)(C)C)cc1 + [H]	109.0
C-H	[CH2]C(C)(C)C(Cc1ccc(C)cc1)C(=O)O + [H]	101.8